Enthalpies of isomers, computed (gas phase, 298.15 K, from a machine-learned potential, ±0.3 kcal/mol)

**C14H24FN3O5**

| isomer | ΔH relative to the lowest isomer listed (kcal/mol) |
| --- | --- |
| CC(C)(CNO)[C@@H]1C[C@](F)([N+](=O)[O-])CN1C(=O)OC1CCCC1 | 2.5 |
| CC(C)(CNO)[C@@H]1C[C@@](F)([N+](=O)[O-])CN1C(=O)OC1CCCC1 | 0.0 |

**C13H17NO**

| isomer | ΔH relative to the lowest isomer listed (kcal/mol) |
| --- | --- |
| CN(C)/C=C\[C@@H]1C[C@@H]1Oc1ccccc1 | 5.2 |
| CN(C)/C=C\[C@@H]1C[C@H]1Oc1ccccc1 | 3.2 |
| CN(C)/C=C/[C@@H]1C[C@@H]1Oc1ccccc1 | 0.4 |
| CN(C)/C=C/[C@@H]1C[C@H]1Oc1ccccc1 | 0.0 |

**C10H14O3**

| isomer | ΔH relative to the lowest isomer listed (kcal/mol) |
| --- | --- |
| O=C(O)C[C@@H]1C=CCC[C@@H]1[C@@H]1CO1 | 1.0 |
| O=C(O)C[C@@H]1C=CCC[C@@H]1[C@H]1CO1 | 0.5 |
| O=C(O)C[C@@H]1C=CCC[C@H]1[C@H]1CO1 | 0.2 |
| O=C(O)C[C@@H]1C=CCC[C@H]1[C@@H]1CO1 | 0.0 |

**C7H12O2**

| isomer | ΔH relative to the lowest isomer listed (kcal/mol) |
| --- | --- |
| C=C[C@@H]1C[C@H](OC)CO1 | 0.6 |
| C=C[C@@H]1C[C@@H](OC)CO1 | 0.0 |

**C12H17NO2S**

| isomer | ΔH relative to the lowest isomer listed (kcal/mol) |
| --- | --- |
| CO[C@@]12CCS[C@H]1CCc1ccn(CO)c12 | 6.0 |
| CO[C@@]12CCS[C@@H]1CCc1ccn(CO)c12 | 0.0 |

**C13H20ClN2OP**

| isomer | ΔH relative to the lowest isomer listed (kcal/mol) |
| --- | --- |
| CC[P@@](C)CC(C)(C)c1cc(/C=N\O)cc(Cl)n1 | 2.6 |
| CC[P@@](C)CC(C)(C)c1cc(/C=N/O)cc(Cl)n1 | 0.0 |

**C4H5F3O2**

| isomer | ΔH relative to the lowest isomer listed (kcal/mol) |
| --- | --- |
| OOC/C=C\C(F)(F)F | 2.1 |
| OOC/C=C/C(F)(F)F | 0.0 |

**C12H26N2O2SSi**

| isomer | ΔH relative to the lowest isomer listed (kcal/mol) |
| --- | --- |
| C[C@@H]1CC[C@@H]2CN([Si](C)(C)CS(N)(=O)=O)C[C@H]2C1 | 3.7 |
| C[C@@H]1CC[C@H]2CN([Si](C)(C)CS(N)(=O)=O)C[C@@H]2C1 | 0.2 |
| C[C@@H]1CC[C@H]2CN([Si](C)(C)CS(N)(=O)=O)C[C@H]2C1 | 0.1 |
| C[C@@H]1CC[C@@H]2CN([Si](C)(C)CS(N)(=O)=O)C[C@@H]2C1 | 0.0 |